Enthalpies of homolysis (calculated, gas phase, 298.15 K, from a machine-learned potential, ±0.02 eV)

**COc1ccc2cccc(C(C)(C)C)c2c1**

bond	radicals formed	enthalpy of homolysis (eV)
C-H	COc1[c]cc2cccc(C(C)(C)C)c2c1 + hydrogen atom, [H]	4.939
C-H	COc1ccc2[c]ccc(C(C)(C)C)c2c1 + hydrogen atom, [H]	4.907
C-H	COc1c[c]c2cccc(C(C)(C)C)c2c1 + hydrogen atom, [H]	4.895
C-H	COc1ccc2c[c]cc(C(C)(C)C)c2c1 + hydrogen atom, [H]	4.888
C-H	COc1ccc2cc[c]c(C(C)(C)C)c2c1 + hydrogen atom, [H]	4.759
C-H	COc1[c]c2c(C(C)(C)C)cccc2cc1 + hydrogen atom, [H]	4.687
C-O	methoxy radical, C[O] + CC(C)(C)c1cccc2cc[c]cc12	4.443
C-H	[CH2]C(C)(C)c1cccc2ccc(OC)cc12 + hydrogen atom, [H]	4.303
C-H	[CH2]Oc1ccc2cccc(C(C)(C)C)c2c1 + hydrogen atom, [H]	4.234
C-C	COc1ccc2ccc[c]c2c1 + tert-butyl radical, C[C](C)C	4.046
C-C	COc1ccc2cccc([C](C)C)c2c1 + methyl radical, [CH3]	3.224
C-O	methyl radical, [CH3] + CC(C)(C)c1cccc2ccc([O])cc12	2.711

**COCC1CCC1C1CCC1**

bond	radicals formed	enthalpy of homolysis (eV)
C-H	COCC1CCC1C1[CH]CC1 + hydrogen atom, [H]	4.356
C-H	COCC1C[CH]C1C1CCC1 + hydrogen atom, [H]	4.355
C-H	COCC1[CH]CC1C1CCC1 + hydrogen atom, [H]	4.347
C-H	COCC1CCC1C1C[CH]C1 + hydrogen atom, [H]	4.334
C-H	COC[C]1CCC1C1CCC1 + hydrogen atom, [H]	4.334
C-H	COCC1CC[C]1C1CCC1 + hydrogen atom, [H]	4.251
C-H	COCC1CCC1[C]1CCC1 + hydrogen atom, [H]	4.215
C-H	[CH2]OCC1CCC1C1CCC1 + hydrogen atom, [H]	4.165
C-H	CO[CH]C1CCC1C1CCC1 + hydrogen atom, [H]	4.066
C-C	COCC1[CH]CC1 + [CH]1CCC1	4.006
C-C	[CH2]OC + [CH]1CCC1C1CCC1	3.824
C-O	methoxy radical, C[O] + [CH2]C1CCC1C1CCC1	3.681
C-O	methyl radical, [CH3] + [O]CC1CCC1C1CCC1	3.609

**CSCC(=O)OCO**

bond	radicals formed	enthalpy of homolysis (eV)
O-H	CSCC(=O)OC[O] + hydrogen atom, [H]	4.662
C-O	[CH2]OC(=O)CSC + hydroxyl radical, [OH]	4.365
C-O	CSC[C]=O + [O]CO	4.269
C-H	CSCC(=O)O[CH]O + hydrogen atom, [H]	4.261
C-H	[CH2]SCC(=O)OCO + hydrogen atom, [H]	4.108
C-O	CSCC([O])=O + [CH2]O	3.913
C-C	[CH2]SC + O=[C]OCO	3.718
C-H	CS[CH]C(=O)OCO + hydrogen atom, [H]	3.701
C-S	methyl radical, [CH3] + O=C(C[S])OCO	3.264
C-S	C[S] + [CH2]C(=O)OCO	2.955

**C=CN1CCCC1=O**

bond	radicals formed	enthalpy of homolysis (eV)
C-H	[CH]=CN1CCCC1=O + hydrogen atom, [H]	4.891
C-H	C=[C]N1CCCC1=O + hydrogen atom, [H]	4.853
C-N	vinyl radical, [CH]=C + O=C1CCC[N]1	4.790
C-H	C=CN1C[CH]CC1=O + hydrogen atom, [H]	4.246
C-H	C=CN1CC[CH]C1=O + hydrogen atom, [H]	4.081
C-H	C=CN1[CH]CCC1=O + hydrogen atom, [H]	4.068

**C#CC(C)CC(C)C**

bond	radicals formed	enthalpy of homolysis (eV)
C-H	[C]#CC(C)CC(C)C + hydrogen atom, [H]	5.768
C-C	[C]#C + C[CH]CC(C)C	5.362
C-H	C#CC([CH2])CC(C)C + hydrogen atom, [H]	4.453
C-H	C#CC(C)CC([CH2])C + hydrogen atom, [H]	4.411
C-H	C#CC(C)[CH]C(C)C + hydrogen atom, [H]	4.355
C-H	C#CC(C)C[C](C)C + hydrogen atom, [H]	4.196
C-C	C#CC([CH2])C + isopropyl radical, C[CH]C	3.860
C-C	C#CC(C)C[CH]C + methyl radical, [CH3]	3.831
C-H	C#C[C](C)CC(C)C + hydrogen atom, [H]	3.752
C-C	C#C[CH]CC(C)C + methyl radical, [CH3]	3.381
C-C	C#C[CH]C + [CH2]C(C)C	3.370

**C#CCOc1cccc(C(=O)OC)c1**

bond	radicals formed	enthalpy of homolysis (eV)
C-H	[C]#CCOc1cccc(C(=O)OC)c1 + hydrogen atom, [H]	5.790
C-C	[C]#C + [CH2]Oc1cccc(C(=O)OC)c1	5.206
C-H	C#CCOc1cc[c]c(C(=O)OC)c1 + hydrogen atom, [H]	4.971
C-H	C#CCOc1[c]c(C(=O)OC)ccc1 + hydrogen atom, [H]	4.935
C-H	C#CCOc1[c]ccc(C(=O)OC)c1 + hydrogen atom, [H]	4.910
C-H	C#CCOc1c[c]cc(C(=O)OC)c1 + hydrogen atom, [H]	4.899
C-C	C#CCOc1c[c]ccc1 + CO[C]=O	4.678
C-O	C#CC[O] + COC(=O)c1c[c]ccc1	4.446
C-O	C#CCOc1cccc([C]=O)c1 + methoxy radical, C[O]	4.355
C-H	C#CCOc1cccc(C(=O)O[CH2])c1 + hydrogen atom, [H]	4.299
C-O	C#CCOc1cccc(C([O])=O)c1 + methyl radical, [CH3]	3.794
C-H	C#C[CH]Oc1cccc(C(=O)OC)c1 + hydrogen atom, [H]	3.759
C-O	C#C[CH2] + COC(=O)c1cccc([O])c1	2.334